**Electron affinities of radicals (calculated, gas phase, 298.15 K, ±1.8 kJ/mol)**

radical            anion               electron affinity (kJ/mol)
[C-]#[N+]CB([O])O  [C-]#[N+]CB([O-])O  350.6